Distorted molecules, computed positions (Å), displacements from the relaxed shape (Å), forces (eV/Å, ±0.009) and work on the way back, half of force times distance (eV). Atoms in the order of the SMILES, hydrogens last

[N-]=[N+]=N[C@H]1CCC[C@H]1C(N)=O

21
positions, displacements, forces, work
N -1.44 -1.91 -3.63 -0.01 -0.14 -0.31 0.40 4.33 9.38 1.76
N -1.38 -1.29 -2.29 0.00 0.00 0.00 -0.69 -3.57 -8.01 0.00
N -1.44 -0.75 -1.19 0.00 0.00 0.00 0.21 -0.93 -1.78 0.00
C -0.20 -0.83 -0.41 0.00 0.00 0.00 0.34 0.10 0.54 0.00
C 1.02 -0.14 -1.02 0.00 0.00 0.00 0.00 0.03 -0.13 0.00
C 1.98 0.02 0.17 0.00 0.00 0.00 -0.04 0.01 0.01 0.00
C 1.12 -0.17 1.44 0.00 0.00 0.00 0.01 0.00 0.01 0.00
C -0.33 -0.16 0.96 0.00 0.00 0.00 -0.01 0.03 0.05 0.00
C -0.85 1.27 0.86 0.00 0.00 0.00 0.06 0.04 0.04 0.00
N -2.20 1.38 0.67 0.00 0.00 0.00 0.00 -0.05 -0.04 0.00
O -0.12 2.24 0.98 0.00 0.00 0.00 -0.01 -0.02 0.00 0.00
H 0.03 -1.89 -0.23 0.00 0.00 0.00 -0.12 0.00 -0.11 0.00
H 1.44 -0.71 -1.85 0.00 0.00 0.00 -0.05 0.01 0.02 0.00
H 0.70 0.83 -1.40 0.00 0.00 0.00 0.01 0.00 0.00 0.00
H 2.43 1.01 0.15 0.00 0.00 0.00 -0.02 -0.01 0.00 0.00
H 2.78 -0.71 0.12 0.00 0.00 0.00 -0.01 -0.01 0.00 0.00
H 1.34 -1.14 1.90 0.00 0.00 0.00 0.00 0.01 -0.01 0.00
H 1.30 0.60 2.18 0.00 0.00 0.00 -0.01 -0.02 -0.01 0.00
H -1.00 -0.72 1.61 0.00 0.00 0.00 0.00 0.00 0.01 0.00
H -2.67 0.61 0.23 0.00 0.00 0.00 -0.05 0.04 0.04 0.00
H -2.52 2.31 0.44 0.00 0.00 0.00 -0.02 0.02 -0.01 0.00

Sum of the work: 1.76 eV. Energy above the relaxed shape: 2.81 eV

O=C(/C=C/c1ccco1)OCF

19
positions, displacements, forces, work
O 0.34 0.10 2.76 -0.04 0.02 0.03 1.91 -4.14 -5.87 0.17
C 0.75 -0.69 1.68 0.02 -0.08 -0.13 -1.53 4.41 8.38 0.74
C 0.35 -0.46 0.34 0.00 -0.02 -0.06 -2.35 3.57 3.01 0.13
C -0.48 0.57 0.02 -0.01 0.00 -0.04 0.16 -0.07 0.79 0.02
C -0.90 0.87 -1.33 0.01 0.02 -0.05 0.25 0.26 2.27 0.05
C -1.72 1.87 -1.78 0.00 0.04 0.00 1.16 -2.32 -2.29 0.05
C -1.80 1.61 -3.19 -0.01 -0.01 -0.01 -0.29 0.09 0.03 0.00
C -1.07 0.49 -3.44 -0.05 -0.04 0.00 -0.21 1.67 1.03 0.03
O -0.46 0.06 -2.31 0.02 0.01 -0.02 -0.51 -0.05 -0.29 0.00
O 1.60 -1.71 1.95 0.05 -0.02 0.00 -1.04 -0.02 -2.52 0.03
C 2.04 -1.95 3.22 0.02 -0.03 -0.02 -1.86 1.21 2.49 0.06
F 3.09 -1.17 3.46 -0.05 -0.01 0.01 1.74 0.89 0.12 0.05
H 0.74 -1.08 -0.28 -0.01 0.05 0.04 2.20 -3.70 -4.39 0.19
H -0.84 1.17 0.89 -0.01 -0.06 0.06 0.26 -0.39 -1.11 0.02
H -2.19 2.60 -1.24 0.00 -0.01 -0.04 -0.86 1.49 1.21 0.03
H -2.34 2.19 -3.93 -0.01 -0.01 -0.02 0.08 -0.20 0.16 0.00
H -0.79 0.04 -4.32 -0.02 0.04 0.01 0.39 -1.00 -1.49 0.03
H 1.30 -1.64 4.04 0.02 0.01 0.06 0.44 -0.83 -1.44 0.04
H 2.35 -2.96 3.27 0.03 0.01 -0.01 0.06 -0.89 -0.09 0.00

Sum of the work: 1.63 eV. Energy above the relaxed shape: 1.77 eV

C#C[C@H](C=C)N/C=C/Br

17
positions, displacements, forces, work
C 0.17 2.30 0.74 0.00 0.00 0.00 0.01 -0.05 -0.01 0.00
C 0.20 1.10 0.58 0.00 0.00 0.00 -0.01 0.04 0.00 0.00
C 0.22 -0.35 0.36 0.00 0.00 0.00 0.03 0.00 -0.03 0.00
C 1.58 -0.96 0.57 0.00 0.00 0.00 0.03 0.01 0.01 0.00
C 2.69 -0.28 0.87 0.00 0.00 0.00 -0.02 -0.01 0.00 0.00
N -0.25 -0.74 -0.97 0.00 0.00 0.00 -0.06 0.01 -0.14 0.00
C -1.57 -0.49 -1.33 0.00 0.00 0.00 -1.05 0.78 2.13 0.00
C -2.53 -0.05 -0.43 0.01 0.03 0.08 0.38 -1.92 -6.26 0.28
Br -4.31 0.05 -1.13 0.00 0.00 0.00 0.41 0.05 0.41 0.00
H 0.13 3.35 0.87 0.00 0.00 0.00 0.00 0.00 0.00 0.00
H -0.47 -0.81 1.07 0.00 0.00 0.00 -0.02 -0.01 0.01 0.00
H 1.61 -2.03 0.44 0.00 0.00 0.00 0.00 -0.01 0.00 0.00
H 2.67 0.79 1.00 0.00 0.00 0.00 0.00 0.00 0.00 0.00
H 3.63 -0.80 1.00 0.00 0.00 0.00 0.00 0.00 0.00 0.00
H 0.42 -0.53 -1.69 0.00 0.00 0.00 0.05 -0.02 -0.01 0.00
H -1.79 -0.72 -2.36 0.00 0.00 0.00 -0.19 0.08 0.11 0.00
H -2.42 0.21 0.52 0.00 0.00 0.00 0.45 1.05 3.78 0.00

Sum of the work: 0.28 eV. Energy above the relaxed shape: 0.27 eV

COc1ccc(C/C(O)=C/N)cc1

26
positions, displacements, forces, work
C -2.83 -3.07 1.94 0.08 -0.01 0.01 -2.97 1.60 -0.82 0.13
O -1.50 -2.93 1.81 0.01 -0.03 0.01 2.18 0.97 -1.09 0.01
C -1.10 -1.91 0.93 -0.02 0.03 0.00 -0.51 -3.58 2.42 0.05
C 0.21 -1.85 0.77 -0.10 -0.04 -0.04 6.16 1.87 -0.72 0.33
C 0.83 -0.79 -0.05 -0.02 0.08 -0.01 -0.08 -3.71 1.98 0.16
C 0.06 -0.03 -0.85 0.04 0.00 -0.05 -3.98 1.45 -0.15 0.08
C 0.63 1.03 -1.72 0.00 0.01 -0.01 -0.18 0.22 2.17 0.01
C 1.34 2.04 -0.89 0.00 -0.03 0.04 -0.69 -0.19 -0.84 0.01
O 0.65 2.70 0.07 0.04 -0.02 0.02 2.14 2.83 -0.71 -0.01
C 2.55 2.46 -1.15 -0.05 -0.02 0.00 3.07 0.53 0.20 0.08
N 3.19 3.50 -0.44 -0.01 -0.05 0.04 -4.05 0.46 -0.25 0.00
C -1.40 -0.09 -0.70 -0.05 0.08 -0.04 4.34 -5.16 3.72 0.39
C -1.90 -1.15 0.22 0.01 -0.03 0.02 -3.30 5.05 -3.85 0.13
H -3.28 -2.10 2.32 0.09 0.06 0.01 0.13 -1.12 -0.28 0.03
H -3.36 -3.30 0.95 0.00 0.03 -0.02 0.55 0.05 1.11 0.01
H -3.00 -3.84 2.65 0.05 0.03 0.01 -0.29 -0.74 0.55 0.02
H 0.90 -2.52 1.34 -0.04 -0.05 -0.06 -0.91 0.69 -0.55 -0.02
H 1.91 -0.75 -0.10 -0.01 0.01 0.01 -0.29 0.07 0.01 0.00
H -0.13 1.46 -2.28 0.04 -0.01 0.02 -1.42 0.96 -0.96 0.04
H 1.29 0.61 -2.38 -0.04 0.05 0.02 1.85 -1.00 -1.69 0.08
H 0.02 2.16 0.39 0.07 0.05 0.01 -3.20 -2.55 1.69 0.17
H 3.16 1.95 -1.90 -0.01 -0.07 0.05 -0.32 0.32 0.13 0.01
H 2.65 3.84 0.37 -0.03 0.03 0.02 0.44 -0.42 -0.74 0.02
H 4.12 3.45 -0.26 -0.05 0.05 0.01 2.97 -0.48 0.38 0.08
H -2.02 0.50 -1.22 -0.01 0.03 0.02 -2.25 2.00 -1.85 -0.02
H -3.00 -1.20 0.28 -0.01 -0.01 0.01 0.60 -0.11 0.14 0.00

Sum of the work: 1.78 eV. Energy above the relaxed shape: 1.76 eV

O/C=C/C=C/C=C\c1ccccc1

25
positions, displacements, forces, work
O -2.25 -4.37 3.07 -0.01 -0.01 -0.01 -0.41 -0.73 0.94 0.00
C -1.55 -3.24 3.19 -0.01 -0.04 0.05 0.96 2.38 -5.90 0.20
C -1.16 -2.43 2.06 -0.01 0.03 -0.03 -1.21 -3.08 3.51 0.09
C -0.38 -1.27 2.23 0.03 -0.04 -0.03 -0.26 0.85 1.04 0.04
C -0.01 -0.45 1.26 -0.02 0.00 0.02 1.01 1.15 -1.69 0.03
C 0.79 0.78 1.44 0.01 0.03 0.00 -1.68 -2.57 0.05 0.05
C 1.20 1.63 0.52 0.01 0.00 0.02 0.06 0.94 -2.02 0.02
C 0.87 1.63 -0.93 0.01 0.02 0.00 0.12 -0.45 1.36 0.00
C 1.87 1.97 -1.82 0.03 -0.01 0.04 -1.60 0.10 -3.04 0.09
C 1.60 1.99 -3.24 0.02 0.02 -0.02 -0.22 -0.53 2.00 0.03
C 0.35 1.62 -3.70 0.03 0.01 -0.01 -0.33 0.03 1.78 0.01
C -0.67 1.28 -2.79 0.01 0.00 -0.01 0.70 0.09 0.88 0.00
C -0.39 1.28 -1.39 0.02 0.00 0.02 -1.35 -0.26 -1.66 0.03
H -2.42 -4.58 2.16 0.00 -0.01 0.00 0.03 0.09 -0.44 0.00
H -1.30 -2.95 4.14 0.01 -0.02 -0.02 0.39 0.37 2.23 0.02
H -1.42 -2.78 1.08 -0.01 -0.01 -0.01 -0.10 -0.05 -0.39 0.00
H -0.21 -0.93 3.25 -0.04 0.00 -0.02 0.16 -0.23 0.22 0.01
H -0.22 -0.74 0.23 0.01 0.01 0.01 -0.01 0.07 0.21 0.00
H 1.10 0.93 2.42 0.00 0.00 -0.04 0.57 0.40 1.65 0.03
H 1.84 2.42 0.81 -0.01 0.00 0.00 0.50 0.53 0.30 0.00
H 2.81 2.27 -1.51 -0.02 0.01 -0.01 1.56 0.39 0.73 0.02
H 2.36 2.26 -3.92 0.00 0.01 0.00 0.47 0.19 -0.33 0.00
H 0.14 1.62 -4.73 0.03 0.01 0.02 -0.24 0.00 -1.30 0.02
H -1.67 1.03 -3.15 0.00 0.01 -0.02 0.32 0.03 0.18 0.00
H -1.20 1.01 -0.69 0.00 -0.04 0.02 0.56 0.28 -0.29 0.01

Sum of the work: 0.69 eV. Energy above the relaxed shape: 0.70 eV